Conformers, computed (gas phase, atoms numbered as in the SMILES, hydrogens last, ±0.004 eV)

CCOCc1ccc(C(F)F)c(/C=N\O)n1:

conformer	shape	ΔE (eV)
1	C1-C2-O3-C4 179°; C2-O3-C4-C5 178°; O3-C4-C5-C6 -1°; C7-C8-C9-F10 -120°; C8-C12-C13-N14 180°; hydrogen bond O15-H···N16 1.73 Å	0.000
2	C1-C2-O3-C4 180°; C2-O3-C4-C5 -79°; O3-C4-C5-C6 -21°; C7-C8-C9-F10 -122°; C8-C12-C13-N14 -180°; hydrogen bond O15-H···N16 1.73 Å	0.030
3	C1-C2-O3-C4 -69°; C2-O3-C4-C5 -167°; O3-C4-C5-C6 6°; C7-C8-C9-F10 111°; C8-C12-C13-N14 -176°; hydrogen bond O15-H···N16 1.73 Å	0.034
4	C1-C2-O3-C4 -180°; C2-O3-C4-C5 179°; O3-C4-C5-C6 -3°; C7-C8-C9-F10 56°; C8-C12-C13-N14 -55°	0.049
5	C1-C2-O3-C4 180°; C2-O3-C4-C5 179°; O3-C4-C5-C6 -1°; C7-C8-C9-F10 6°; C8-C12-C13-N14 -61°	0.065

CCOCc1ccc(C(N)=O)nn1:

conformer	shape	ΔE (eV)
1	C1-C2-O3-C4 -180°; C2-O3-C4-C5 -176°; O3-C4-C5-C6 5°; C7-C8-C9-N10 -180°; C8-C9-N10-H23 0°	0.000
2	C1-C2-O3-C4 -178°; C2-O3-C4-C5 -74°; O3-C4-C5-C6 -33°; C7-C8-C9-N10 -180°; C8-C9-N10-H23 0°	0.019
3	C1-C2-O3-C4 -72°; C2-O3-C4-C5 -172°; O3-C4-C5-C6 0°; C7-C8-C9-N10 180°; C8-C9-N10-H23 1°	0.050
4	C1-C2-O3-C4 77°; C2-O3-C4-C5 73°; O3-C4-C5-C6 38°; C7-C8-C9-N10 180°; C8-C9-N10-H23 179°	0.069

CCOCc1ccc([C@H](NC)[C@H](O)[C@H](CO)NO)nn1:

conformer	shape	ΔE (eV)
1	C1-C2-O3-C4 -81°; C2-O3-C4-C5 -75°; O3-C4-C5-C6 -42°; C7-C8-C9-N10 40°; C8-C9-N10-C11 64°; hydrogen bond O13-H···N10 2.24 Å; hydrogen bond N17-H···N19 2.23 Å	0.000
2	C1-C2-O3-C4 -71°; C2-O3-C4-C5 -172°; O3-C4-C5-C6 -4°; C7-C8-C9-N10 13°; C8-C9-N10-C11 76°; hydrogen bond O16-H···O18 2.09 Å	0.010
3	C1-C2-O3-C4 -73°; C2-O3-C4-C5 -69°; O3-C4-C5-C6 -42°; C7-C8-C9-N10 -144°; C8-C9-N10-C11 72°; hydrogen bond O16-H···O18 2.01 Å; hydrogen bond N17-H···N10 2.19 Å	0.011
4	C1-C2-O3-C4 68°; C2-O3-C4-C5 -94°; O3-C4-C5-C6 -35°; C7-C8-C9-N10 -52°; C8-C9-N10-C11 106°; hydrogen bond O13-H···N19 1.92 Å; hydrogen bond O16-H···O13 1.97 Å	0.054
5	C1-C2-O3-C4 69°; C2-O3-C4-C5 169°; O3-C4-C5-C6 -11°; C7-C8-C9-N10 -76°; C8-C9-N10-C11 -60°; hydrogen bond O13-H···N19 1.80 Å; hydrogen bond O16-H···O13 1.94 Å	0.065

CCOCc1ccc([C@H](NC)[C@H](O)[C@@H](CO)NO)nn1:

conformer	shape	ΔE (eV)
1	C1-C2-O3-C4 72°; C2-O3-C4-C5 171°; O3-C4-C5-C6 0°; C7-C8-C9-N10 47°; C8-C9-N10-C11 63°; hydrogen bond O16-H···O18 1.99 Å; hydrogen bond O18-H···N19 1.83 Å	0.000
2	C1-C2-O3-C4 -179°; C2-O3-C4-C5 180°; O3-C4-C5-C6 -1°; C7-C8-C9-N10 -157°; C8-C9-N10-C11 66°; hydrogen bond O13-H···N10 2.04 Å; hydrogen bond O16-H···O18 2.03 Å; hydrogen bond O18-H···O13 2.06 Å	0.020
3	C1-C2-O3-C4 -74°; C2-O3-C4-C5 -177°; O3-C4-C5-C6 6°; C7-C8-C9-N10 9°; C8-C9-N10-C11 80°; hydrogen bond O13-H···O18 1.97 Å; hydrogen bond N17-H···N10 2.20 Å	0.070
4	C1-C2-O3-C4 96°; C2-O3-C4-C5 -72°; O3-C4-C5-C6 -65°; C7-C8-C9-N10 4°; C8-C9-N10-C11 83°; hydrogen bond O16-H···O13 2.03 Å	0.118
5	C1-C2-O3-C4 -68°; C2-O3-C4-C5 98°; O3-C4-C5-C6 -180°; C7-C8-C9-N10 -117°; C8-C9-N10-C11 54°; hydrogen bond O13-H···N19 1.94 Å; hydrogen bond O16-H···O13 2.00 Å	0.185

CCOCc1ccc([C@H](NC)[C@@H](O)[C@H](CO)NO)nn1:

conformer	shape	ΔE (eV)
1	C1-C2-O3-C4 -69°; C2-O3-C4-C5 -170°; O3-C4-C5-C6 12°; C7-C8-C9-N10 69°; C8-C9-N10-C11 63°; hydrogen bond O16-H···N10 1.95 Å	0.000
2	C1-C2-O3-C4 -179°; C2-O3-C4-C5 75°; O3-C4-C5-C6 35°; C7-C8-C9-N10 -164°; C8-C9-N10-C11 74°; hydrogen bond O16-H···N10 1.91 Å	0.003
3	C1-C2-O3-C4 -180°; C2-O3-C4-C5 -179°; O3-C4-C5-C6 -11°; C7-C8-C9-N10 -137°; C8-C9-N10-C11 72°; hydrogen bond O13-H···N10 2.09 Å; hydrogen bond O16-H···O18 1.99 Å	0.025
4	C1-C2-O3-C4 -73°; C2-O3-C4-C5 -174°; O3-C4-C5-C6 2°; C7-C8-C9-N10 -49°; C8-C9-N10-C11 -70°; hydrogen bond O13-H···N19 1.98 Å	0.070
5	C1-C2-O3-C4 70°; C2-O3-C4-C5 66°; O3-C4-C5-C6 -99°; C7-C8-C9-N10 179°; C8-C9-N10-C11 146°; hydrogen bond N10-H···N19 2.08 Å; hydrogen bond O13-H···O16 2.03 Å; hydrogen bond O16-H···O18 2.06 Å; hydrogen bond N17-H···N10 2.16 Å	0.087

CCOCc1cnnc2c1CCC[C@H]2OC:

conformer	shape	ΔE (eV)
1	C1-C2-O3-C4 178°; C2-O3-C4-C5 179°; O3-C4-C5-C6 -4°; C13-C14-O15-C16 -167°	0.000
2	C1-C2-O3-C4 -179°; C2-O3-C4-C5 -78°; O3-C4-C5-C6 -16°; C13-C14-O15-C16 -165°	0.021
3	C1-C2-O3-C4 79°; C2-O3-C4-C5 -177°; O3-C4-C5-C6 -112°; C13-C14-O15-C16 -164°	0.060
4	C1-C2-O3-C4 -177°; C2-O3-C4-C5 -69°; O3-C4-C5-C6 114°; C13-C14-O15-C16 -89°	0.074
5	C1-C2-O3-C4 179°; C2-O3-C4-C5 -70°; O3-C4-C5-C6 122°; C13-C14-O15-C16 -147°	0.095